## Proton affinities of CC(C)(C)COC(=O)C(N)N (calculated, gas phase, 298.15 K, ±2 kJ/mol)

ion formed	atom	proton affinity (kJ/mol)
CC(C)(C)COC(=O)C(N)[NH3+]	N	929.2
CC(C)(C)COC(=[OH+])C(N)N	O	887.1